## Tautomeric equilibria, computed (gas phase, 298.15 K, ±1.7 kJ/mol)

tautomer A,tautomer B,ΔH (A to B) (kJ/mol),ΔG (A to B) (kJ/mol),B at equilibrium (%)
c1ccc(Cc2ncccn2)cc1,C1=CNC(=Cc2ccccc2)N=C1,80.3,80.1,<1
C#CCc1cnc[nH]1,C#CCc1c[nH]cn1,-6.4,-6.4,93
C#Cc1cnc[nH]1,C#Cc1c[nH]cn1,3.3,3.4,20
C=CCc1cnc[nH]1,C=CCc1c[nH]cn1,0.8,0.5,45
CC#Cc1cnc[nH]1,CC#Cc1c[nH]cn1,4.7,4.8,13
CC(=O)Cc1cnc[nH]1,CC(O)=Cc1c[nH]cn1,2.1,6.3,7
CC(=O)Cc1cnc[nH]1,CC(=O)Cc1c[nH]cn1,1.4,0.5,45
CC(=O)Cc1cnc[nH]1,C=C(O)Cc1c[nH]cn1,39.8,43.4,<1
CC(=O)Cc1cnc[nH]1,CC(O)=Cc1cnc[nH]1,26.7,28.4,<1
CC(=O)Nc1cnc[nH]1,CC(O)=Nc1cnc[nH]1,45.3,47.5,<1
CC(=O)Nc1cnc[nH]1,C=C(O)Nc1cnc[nH]1,110.8,111.4,<1
CC(=O)Nc1cnc[nH]1,CC(=O)Nc1c[nH]cn1,-10.7,-10.8,99
CC(=O)Oc1cnc[nH]1,C=C(O)Oc1c[nH]cn1,89.6,93.3,<1
CC(=O)Oc1cnc[nH]1,CC(=O)Oc1c[nH]cn1,-12.0,-11.8,>99
CC(=O)Oc1cnc[nH]1,C=C(O)Oc1cnc[nH]1,116.2,117.1,<1
CC(C)(C)c1cnc[nH]1,CC(C)(C)c1c[nH]cn1,-5.8,-5.5,90
CC(C)c1cnc[nH]1,CC(C)c1c[nH]cn1,-4.8,-4.5,86
COc1ccc(-c2cnc[nH]2)cc1,COc1ccc(-c2c[nH]cn2)cc1,-4.8,-4.4,85
CP(C)c1cnc[nH]1,CP(C)c1c[nH]cn1,-2.4,-2.1,70